## Electron affinities of radicals (calculated, isolated molecules, 298.15 K, from a machine-learned potential, ±0.5 kcal/mol)

radical: anion | electron affinity (kcal/mol)
CCOC(=O)N[CH]C=O: CCOC(=O)N[CH-]C=O | 40.9
[CH2]C(=O)NCC=CCC#N: [CH2-]C(=O)NCC=CCC#N | 45.4
CC(=O)NCC=C[CH]C#N: CC(=O)NCC=C[CH-]C#N | 49.0
[CH2]C(=O)Nc1ccnc(OC(C)=O)c1: [CH2-]C(=O)Nc1ccnc(OC(C)=O)c1 | 55.2
[CH2]C(=O)Oc1cc(NC(C)=O)ccn1: [CH2-]C(=O)Oc1cc(NC(C)=O)ccn1 | 56.8
[S]c1nc2ccc(Cl)cc2[nH]1: [S-]c1nc2ccc(Cl)cc2[nH]1 | 70.1
CCOC(=O)[N]CC=O: CCOC(=O)[N-]CC=O | 71.8
CC(=O)[N]CC=CCC#N: CC(=O)[N-]CC=CCC#N | 73.0
SC1=Nc2ccc(Cl)cc2[N]1: Sc1nc2ccc(Cl)cc2[n-]1 | 77.8
CC(=O)[N]c1ccnc(OC(C)=O)c1: CC(=O)[N-]c1ccnc(OC(C)=O)c1 | 78.5